# Vibrations, calculated (isolated molecules, harmonic)

## CS(=O)(=O)c1ccno1, C4H5NO3S

Vibrational wavenumbers, cm⁻¹: 50, 117, 154, 208, 293, 314, 336, 410, 502, 564, 634, 668, 784, 834, 913, 916, 931, 965, 980, 996, 1034, 1168, 1204, 1237, 1353, 1360, 1402, 1458, 1462, 1484, 1606, 3061, 3168, 3180, 3260, 3298
Zero-point energy: 253 kJ/mol
Entropy at 298.15 K (vibrations below 60 cm^-1 counted as 60): 378.3 J/(mol K)
Rotational constants (GHz): 3.155, 1.071, 0.970

## C[S@@](=O)c1cc(-c2ccc(N)cc2)on1, C10H10N2O2S

Vibrational wavenumbers, cm⁻¹: 19, 26, 63, 76, 126, 169, 199, 229, 264, 307, 317, 334, 357, 387, 410, 411, 457, 509, 518, 572, 641, 650, 663, 695, 696, 740, 812, 829, 837, 849, 942, 955, 960, 962, 976, 978, 997, 1031, 1053, 1088, 1121, 1148, 1168, 1203, 1290, 1319, 1330, 1335, 1362, 1396, 1453, 1468, 1473, 1477, 1549, 1616, 1637, 1658, 1675, 3047, 3160, 3163, 3178, 3179, 3196, 3210, 3291, 3579, 3685
Zero-point energy: 493 kJ/mol
Entropy at 298.15 K (vibrations below 60 cm^-1 counted as 60): 492.6 J/(mol K)
Rotational constants (GHz): 1.942, 0.214, 0.198